## Conformers of COc1ccc(/C=C/C=C\[S@@](C)=O)cc1, calculated (isolated molecules, atoms numbered as in the SMILES, hydrogens last, machine-learned potential, ±0.4 kJ/mol)

conformer: shape, energy above the lowest (kJ/mol)
- 1: C1-O2-C3-C4 -179°; C5-C6-C7-C8 2°; C7-C8-C9-C10 178°; C9-C10-S11-C12 -117°, 0.00
- 2: C1-O2-C3-C4 -180°; C5-C6-C7-C8 179°; C7-C8-C9-C10 179°; C9-C10-S11-C12 -122°, 0.16
- 3: C1-O2-C3-C4 1°; C5-C6-C7-C8 179°; C7-C8-C9-C10 -179°; C9-C10-S11-C12 117°, 0.83
- 4: C1-O2-C3-C4 -180°; C5-C6-C7-C8 -2°; C7-C8-C9-C10 -177°; C9-C10-S11-C12 111°, 0.92
- 5: C1-O2-C3-C4 180°; C5-C6-C7-C8 -177°; C7-C8-C9-C10 -177°; C9-C10-S11-C12 113°, 1.45